Electron affinities of radicals (computed, gas phase, 298.15 K, from a machine-learned potential, ±0.5 kcal/mol)

| radical | anion | electron affinity (kcal/mol) |
| --- | --- | --- |
| CC[C]1CC(CN)CCC1=O | CC[C-]1CC(CN)CCC1=O | 38.2 |
| CCC1CC(C[NH])CCC1=O | CCC1CC(C[NH-])CCC1=O | 25.0 |
| CCC1CC(CN)C[CH]C1=O | CCC1CC(CN)C[CH-]C1=O | 39.9 |